## Proton affinities (calculated, isolated molecules, 298.15 K, ±0.019 eV)

### C[Si](C)(C)CC#N

ion formed	atom	proton affinity (eV)
C[Si](C)(C)CC#[NH+]	N	8.624

### N#CCB(O)O

ion formed	atom	proton affinity (eV)
[NH+]#CCB(O)O	N	8.379
N#CCB(O)[OH2+]	O	7.447

### N#CCC(F)(F)F

ion formed	atom	proton affinity (eV)
[NH+]#CCC(F)(F)F	N	7.673